**Calculated bond strengths of COC1NCCCC1Oc1nnns1 (gas phase, 298.15 K, from a machine-learned potential, ±2 kJ/mol)**

bond,radicals formed,bond dissociation enthalpy (kJ/mol)
C-O,COC1NCCCC1[O] + [c]1nnns1,453
C-H,COC1NCCC[C]1Oc1nnns1 + [H],424
C-H,COC1NCC[CH]C1Oc1nnns1 + [H],420
C-H,COC1NC[CH]CC1Oc1nnns1 + [H],420
C-H,[CH2]OC1NCCCC1Oc1nnns1 + [H],411
N-H,COC1[N]CCCC1Oc1nnns1 + [H],408
C-H,CO[C]1NCCCC1Oc1nnns1 + [H],393
C-H,COC1N[CH]CCC1Oc1nnns1 + [H],392
C-O,[CH3] + [O]C1NCCCC1Oc1nnns1,357
C-O,C[O] + [CH]1NCCCC1Oc1nnns1,339
C-O,COC1[CH]CCCN1 + [O]c1nnns1,321